# Enthalpies of isomers, calculated (gas phase, 298.15 K)

## C11H10ClFN6O5 (±0.015 eV)

| isomer | ΔH relative to the lowest isomer listed (eV) |
| --- | --- |
| O=C(Nc1nnon1)[C@]1([C@@H](F)Oc2cnnc(Cl)c2)CCOCO1 | 0.000 |
| O=C(Nc1nnon1)[C@]1([C@H](F)Oc2cnnc(Cl)c2)CCOCO1 | 0.067 |

## C13H22N2Si (±0.011 eV)

| isomer | ΔH relative to the lowest isomer listed (eV) |
| --- | --- |
| CN(/C=C/c1ccc(N)cc1)C[Si](C)(C)C | 0.000 |
| CN(/C=C\c1ccc(N)cc1)C[Si](C)(C)C | 0.099 |

## C10H25N3SSi (±0.011 eV)

| isomer | ΔH relative to the lowest isomer listed (eV) |
| --- | --- |
| CS[C@H]1CCN[C@](CN)(N[Si](C)(C)C)C1 | 0.006 |
| CS[C@H]1CCN[C@@](CN)(N[Si](C)(C)C)C1 | 0.000 |

## C15H27NS2 (±0.03 eV)

| isomer | ΔH relative to the lowest isomer listed (eV) |
| --- | --- |
| CS[C@H]1CC[C@H]2SC[C@@H]3C[C@H](C)CCC[C@H]3[C@@H]2N1 | 0.000 |
| C1CNC[C@H](C[C@H]2CCCC[C@@H]3CSCS[C@@H]32)C1 | 0.331 |
| CC(C)(C)[C@H]1SCS[C@]23CCCC[C@H]2CNC[C@H]13 | 0.400 |

## C16H18N4OS (±0.014 eV)

| isomer | ΔH relative to the lowest isomer listed (eV) |
| --- | --- |
| N[C@H]1NCC[C@@H](Oc2nccnc2/C=C\c2ccccc2)S1 | 0.265 |
| N[C@H]1NCC[C@H](Oc2nccnc2/C=C\c2ccccc2)S1 | 0.252 |
| N[C@H]1NCC[C@H](Oc2nccnc2/C=C/c2ccccc2)S1 | 0.000 |
| N[C@H]1NCC[C@@H](Oc2nccnc2/C=C/c2ccccc2)S1 | 0.046 |

## C10H10FN3 (±0.03 eV)

| isomer | ΔH relative to the lowest isomer listed (eV) |
| --- | --- |
| CN(CF)c1cccc2ncncc12 | 0.000 |
| NCc1cc(-c2ccc(F)cc2)n[nH]1 | 0.114 |
| NCc1cc(-c2ccc(F)cc2)[nH]n1 | 0.211 |
| C[C@H](CF)c1nccc2cnncc12 | 0.801 |

## C7H12O4S (±0.01 eV)

| isomer | ΔH relative to the lowest isomer listed (eV) |
| --- | --- |
| C[S@](=O)/C=C/C(=O)OCCCO | 0.000 |
| C[S@](=O)/C=C\C(=O)OCCCO | 0.176 |

## C7H5NOS (±0.009 eV)

| isomer | ΔH relative to the lowest isomer listed (eV) |
| --- | --- |
| N#C[C@H]1O[C@@H]1c1cccs1 | 0.000 |
| N#C[C@H]1O[C@H]1c1cccs1 | 0.025 |